Proton affinity by substituent, calculated (isolated molecules, 298.15 K, machine-learned potential, ±0.02 eV):

substituent: molecule | product | proton affinity (eV)
carboxy: NCc1cc(C(=O)O)n[nH]1 | NCc1cc(C(=O)O)[nH+][nH]1 | 9.470
ethynyl: C#Cc1cc(CN)[nH]n1 | C#Cc1cc(CN)[nH][nH+]1 | 9.637
vinyl: C=Cc1cc(CN)[nH]n1 | C=Cc1cc(CN)[nH][nH+]1 | 9.781
methoxy: COc1cc(CN)[nH]n1 | COc1cc(CN)[nH][nH+]1 | 9.819
methyl: Cc1cc(CN)[nH]n1 | Cc1cc(CN)[nH][nH+]1 | 9.859
ethyl: CCc1cc(CN)[nH]n1 | CCc1cc(CN)[nH][nH+]1 | 9.896
amino: NCc1cc(N)n[nH]1 | NCc1cc(N)[nH+][nH]1 | 9.925
cyclopropyl: NCc1cc(C2CC2)n[nH]1 | NCc1cc(C2CC2)[nH+][nH]1 | 9.937
carboxymethyl: NCc1cc(CC(=O)O)n[nH]1 | NCc1cc(CC(=O)O)[nH+][nH]1 | 9.966
acetamido: CC(=O)Nc1cc(CN)[nH]n1 | CC(=O)Nc1cc(CN)[nH][nH+]1 | 10.013
benzyl: NCc1cc(Cc2ccccc2)n[nH]1 | NCc1cc(Cc2ccccc2)[nH+][nH]1 | 10.025
4-aminophenyl: NCc1cc(-c2ccc(N)cc2)n[nH]1 | NCc1cc(-c2ccc(N)cc2)[nH+][nH]1 | 10.086